## Computed enthalpies of isomers (gas phase, 298.15 K)

### C15H24N2O2S (±1.3 kJ/mol)

isomer,ΔH relative to the lowest isomer listed (kJ/mol)
NC[C@@]12C[C@@H](C(=O)N[C@@H]3C[C@H]4CCS[C@@H]4C3)C[C@H]1CO2,144
NC[C@@]12C[C@@H](C(=O)N[C@@H]3C[C@H]4CCS[C@@H]4C3)C[C@@H]1CO2,0
NC[C@@]12C[C@@H](C(=O)N[C@@H]3C[C@@H]4CCS[C@H]4C3)C[C@@H]1CO2,1

### C13H18F2N4OS2 (±1.3 kJ/mol)

isomer,ΔH relative to the lowest isomer listed (kJ/mol)
NC[C@@H]1[C@H]2SCC[C@H]2CSc2nc(CO)nnc2[C@@H]1C(F)F,0
NC[C@@H]1[C@@H]2SCC[C@H]2CSc2nc(CO)nnc2[C@H]1C(F)F,9
NC[C@@H]1[C@H]2SCC[C@@H]2CSc2nc(CO)nnc2[C@H]1C(F)F,9
NC[C@@H]1[C@H]2SCC[C@@H]2CSc2nc(CO)nnc2[C@@H]1C(F)F,2

### C17H18 (±1.1 kJ/mol)

isomer,ΔH relative to the lowest isomer listed (kJ/mol)
CC(C)c1cccc(/C=C/c2ccccc2)c1,0
CC(C)c1cccc(/C=C\c2ccccc2)c1,9

### C18H25NOS2 (±1.3 kJ/mol)

isomer,ΔH relative to the lowest isomer listed (kJ/mol)
CSc1ccccc1N(C)[C@@H]1CS[C@]23CCO[C@@H]2CCC[C@@H]13,92
CSc1ccccc1N(C)[C@@H]1CS[C@@]23CCO[C@@H]2CCC[C@H]13,11
CSc1ccccc1N(C)[C@@H]1CS[C@@]23CCO[C@H]2CCC[C@@H]13,14
CSc1ccccc1N(C)[C@@H]1CS[C@]23CCO[C@@H]2CCC[C@H]13,0

### C7H8N6O2S2 (±3 kJ/mol)

isomer,ΔH relative to the lowest isomer listed (kJ/mol)
OCCc1ncnn1/C(=N/O)Sc1cnns1,56
CCOc1nnc(Sc2ncns2)c(NO)n1,0
CNc1nonc1Sc1nnsc1NC(C)=O,9

### C13H19Br2N7OS (±1.4 kJ/mol)

isomer,ΔH relative to the lowest isomer listed (kJ/mol)
O=C(N[C@@H]1C[C@H](/N=C/c2nn[nH]n2)C1(Br)Br)N1CCCCCSC1,0
O=C(N[C@@H]1C[C@@H](/N=C\c2nn[nH]n2)C1(Br)Br)N1CCCCCSC1,12
O=C(N[C@@H]1C[C@H](/N=C\c2nn[nH]n2)C1(Br)Br)N1CCCCCSC1,13
O=C(N[C@@H]1C[C@@H](/N=C/c2nn[nH]n2)C1(Br)Br)N1CCCCCSC1,1

### C6H9ClO3 (±1.9 kJ/mol)

isomer,ΔH relative to the lowest isomer listed (kJ/mol)
O=CC[C@@H](Cl)CCC(=O)O,0
COC(=O)C[C@@H](Cl)CC=O,47
CC(=O)O[C@@H](CCl)CC=O,33
O=CC[C@@H](CCl)CC(=O)O,1
CC(=O)OC[C@@H](Cl)CC=O,36

### C11H12O2S (±1 kJ/mol)

isomer,ΔH relative to the lowest isomer listed (kJ/mol)
CC(=O)O/C(=C/c1cccs1)C1CC1,3
CC(=O)O/C(=C\c1cccs1)C1CC1,0